Relaxed molecules: calculated positions (Å); atoms in no particular order

atom x y z
C1 0.68 -0.31 -0.38
C2 0.44 0.64 -1.54
O3 1.49 -0.17 0.50
H4 2.81 1.10 -2.54
H5 3.08 1.25 -0.80
O6 -0.15 -1.37 -0.48
C7 0.83 2.73 -0.40
N8 1.17 1.88 -1.52
H9 -0.63 0.85 -1.57
C10 -2.86 -2.25 0.73
H11 -0.25 2.89 -0.38
H12 -2.76 -1.51 -0.06
H13 3.06 2.69 -1.83
H14 -0.37 -0.24 2.74
H15 1.30 3.70 -0.54
H16 0.68 0.09 -2.46
H17 -2.98 -3.24 0.29
H18 -0.14 -3.32 0.06
H19 0.91 -2.28 1.05
H20 -3.75 -2.04 1.32
P21 -1.39 -2.25 1.84
H22 -1.41 0.16 1.35
H23 1.14 2.33 0.57
C24 -0.06 -2.36 0.56
H25 -2.13 -0.23 2.92
C26 -1.31 -0.47 2.24
C27 2.61 1.71 -1.67

Bonds of each atom but hydrogen, with their lengths:
C1: C2 1.52, O3 1.20, O6 1.35
C2: C1 1.52, N8 1.44, H9 1.09, H16 1.10
O3: C1 1.20
O6: C1 1.35, C24 1.44
C7: N8 1.45, H11 1.09, H15 1.09, H23 1.09
N8: C2 1.44, C7 1.45, C27 1.46
C10: H12 1.09, H17 1.09, H20 1.09, P21 1.84
P21: C10 1.84, C24 1.85, C26 1.83
C24: O6 1.44, H18 1.09, H19 1.09, P21 1.85
C26: H14 1.09, P21 1.83, H22 1.09, H25 1.09
C27: H4 1.08, H5 1.09, N8 1.46, H13 1.09

Double bond: C1=O3

SMILES: CN(C)CC(=O)OCP(C)C

Atoms in the order of the SMILES: C27, N8, C7, C2, C1, O3, O6, C24, P21, C26, C10


atom x y z
H1 0.70 -1.80 -0.60
N2 -0.31 0.03 -0.14
C3 -0.01 1.14 0.63
C4 -1.48 -0.10 -0.86
H5 1.73 1.63 1.84
C6 0.75 -0.87 -0.07
H7 -0.71 1.95 0.69
C8 1.22 0.94 1.19
H9 2.63 -0.80 1.00
O10 -2.36 0.72 -0.88
O11 -1.51 -1.26 -1.53
C12 1.69 -0.33 0.74
H13 -2.35 -1.27 -2.00

Bonds of each atom but hydrogen, with their lengths:
N2: C3 1.38, C4 1.38, C6 1.39
C3: N2 1.38, H7 1.07, C8 1.37
C4: N2 1.38, O10 1.20, O11 1.34
C6: H1 1.07, N2 1.39, C12 1.35
C8: C3 1.37, H5 1.08, C12 1.43
O10: C4 1.20
O11: C4 1.34, H13 0.96
C12: C6 1.35, C8 1.43, H9 1.08

Double bond: C4=O10
Aromatic bonds: N2:C3, N2:C6, C3:C8, C6:C12, C8:C12

SMILES: O=C(O)n1cccc1

Atoms in the order of the SMILES: O10, C4, O11, N2, C6, C12, C8, C3


atom x y z
H1 0.28 3.52 1.40
H2 -3.05 -4.66 1.24
H3 -0.32 3.87 -1.03
H4 0.93 1.97 1.94
C5 2.10 2.74 -0.44
C6 1.46 -1.09 -1.71
C7 -0.20 -1.40 -0.09
C8 -0.29 2.79 -1.19
C9 0.71 2.15 -0.21
H10 -3.10 -3.04 1.98
O11 -0.89 -4.22 -0.11
H12 -0.74 2.07 1.41
C13 0.70 0.66 -0.49
H14 2.83 2.29 0.23
H15 2.43 2.57 -1.46
H16 -1.94 -4.25 2.54
H17 -1.62 -1.50 1.33
C18 -1.43 -3.43 0.65
H19 -1.29 2.39 -1.04
N20 1.52 0.21 -1.44
C21 0.26 2.44 1.22
H22 0.57 -3.02 -1.28
H23 0.01 2.60 -2.22
N24 -0.16 -0.09 0.20
H25 2.07 3.81 -0.24
C26 -2.45 -3.86 1.66
N27 -1.13 -2.09 0.68
C28 0.61 -1.97 -1.06
H29 2.13 -1.45 -2.48

Bonds of each atom but hydrogen, with their lengths:
C5: C9 1.53, H14 1.09, H15 1.09, H25 1.09
C6: N20 1.33, C28 1.39, H29 1.08
C7: N24 1.34, N27 1.39, C28 1.39
C8: H3 1.09, C9 1.54, H19 1.09, H23 1.09
C9: C5 1.53, C8 1.54, C13 1.52, C21 1.53
O11: C18 1.22
C13: C9 1.52, N20 1.33, N24 1.33
C18: O11 1.22, C26 1.50, N27 1.37
N20: C6 1.33, C13 1.33
C21: H1 1.10, H4 1.09, C9 1.53, H12 1.08
N24: C7 1.34, C13 1.33
C26: H2 1.08, H10 1.09, H16 1.09, C18 1.50
N27: C7 1.39, H17 1.01, C18 1.37
C28: C6 1.39, C7 1.39, H22 1.07

Double bond: O11=C18
Aromatic bonds: C6:N20, C6:C28, C7:N24, C7:C28, C13:N20, C13:N24

SMILES: CC(=O)Nc1ccnc(C(C)(C)C)n1

Atoms in the order of the SMILES: C26, C18, O11, N27, C7, C28, C6, N20, C13, C9, C8, C5, C21, N24


atom x y z
N1 1.03 -0.43 1.37
C2 0.49 0.33 2.48
C3 -0.68 1.52 -4.08
C4 -0.43 1.36 -1.61
H5 -0.51 1.64 0.52
H6 -0.45 -4.44 2.11
O7 0.38 -3.96 2.01
C8 -1.18 2.44 -2.01
H9 1.86 -2.24 0.77
H10 1.00 -0.75 -0.67
C11 -0.11 0.99 -0.24
O12 -1.08 -2.27 1.76
H13 -0.62 1.34 -5.14
H14 -1.87 3.31 -3.92
C15 0.63 -0.08 0.10
H16 0.75 1.38 2.36
C17 1.30 -1.82 1.61
H18 -1.61 3.14 -1.31
H19 0.95 -0.03 3.41
C20 0.05 -2.67 1.79
H21 -0.59 0.23 2.56
C22 -1.32 2.53 -3.42
S23 0.10 0.45 -2.98
H24 1.91 -1.94 2.50

Bonds of each atom but hydrogen, with their lengths:
N1: C2 1.45, C15 1.38, C17 1.44
C2: N1 1.45, H16 1.09, H19 1.10, H21 1.09
C3: H13 1.08, C22 1.37, S23 1.72
C4: C8 1.37, C11 1.45, S23 1.73
O7: H6 0.96, C20 1.35
C8: C4 1.37, H18 1.08, C22 1.42
C11: C4 1.45, H5 1.08, C15 1.34
O12: C20 1.20
C15: N1 1.38, H10 1.09, C11 1.34
C17: N1 1.44, H9 1.09, C20 1.52, H24 1.09
C20: O7 1.35, O12 1.20, C17 1.52
C22: C3 1.37, C8 1.42, H14 1.08
S23: C3 1.72, C4 1.73

Double bonds: C11=C15, O12=C20
Aromatic bonds: C3:C22, C3:S23, C4:C8, C4:S23, C8:C22

SMILES: CN(/C=C/c1cccs1)CC(=O)O

Atoms in the order of the SMILES: C2, N1, C15, C11, C4, C8, C22, C3, S23, C17, C20, O12, O7


atom x y z
H1 -0.12 1.88 0.18
H2 -2.76 -0.52 -0.84
C3 -0.20 -0.96 -1.78
C4 0.30 1.01 -0.33
C5 0.59 -1.86 -0.83
O6 2.07 0.78 1.34
C7 1.65 -1.07 -0.06
H8 0.30 -0.27 1.42
H9 1.06 -2.66 -1.39
O10 2.56 2.26 2.83
H11 1.05 1.37 -1.03
C12 -1.98 -0.10 -0.20
H13 -3.43 0.87 0.86
H14 0.47 -0.62 -2.58
H15 -0.09 -2.34 -0.12
H16 -1.19 0.95 -1.85
H17 -1.70 -0.90 0.50
H18 2.40 -0.68 -0.75
H19 -1.94 1.36 1.24
C20 0.99 0.09 0.66
H21 2.16 -1.71 0.66
N22 1.66 1.64 2.35
H23 -0.99 -1.54 -2.27
C24 -0.80 0.27 -1.09
N25 -2.53 1.08 0.46
O26 0.48 1.67 2.63

Bonds of each atom but hydrogen, with their lengths:
C3: C5 1.53, H14 1.10, H23 1.10, C24 1.53
C4: H1 1.09, H11 1.09, C20 1.52, C24 1.53
C5: C3 1.53, C7 1.53, H9 1.08, H15 1.09
O6: C20 1.45, N22 1.39
C7: C5 1.53, H18 1.09, C20 1.52, H21 1.09
O10: N22 1.19
C12: H2 1.09, H17 1.10, C24 1.52, N25 1.46
C20: C4 1.52, O6 1.45, C7 1.52, H8 1.09
N22: O6 1.39, O10 1.19, O26 1.21
C24: C3 1.53, C4 1.53, C12 1.52, H16 1.09
N25: C12 1.46, H13 1.01, H19 1.02
O26: N22 1.21

Double bond: O10=N22

SMILES: NC[C@@H]1CCC[C@@H](O[N+](=O)[O-])C1

Atoms in the order of the SMILES: N25, C12, C24, C3, C5, C7, C20, O6, N22, O10, O26, C4


atom x y z
C1 -0.15 2.11 -0.67
C2 -1.30 -1.18 -1.48
H3 0.78 2.23 -1.20
H4 -1.36 -1.59 -2.47
C5 -0.50 0.69 -0.28
C6 1.39 -0.82 0.41
C7 0.53 0.16 0.68
H8 0.56 0.67 1.64
H9 -2.23 2.83 -0.67
C10 -1.90 -1.77 -0.44
H11 2.37 -0.72 2.30
O12 -0.57 -0.04 -1.49
H13 1.34 -1.33 -0.55
H14 -1.48 0.71 0.21
H15 -1.02 3.97 -1.45
C16 -1.20 3.12 -0.82
O17 -0.38 3.07 0.36
H18 -2.47 -2.67 -0.62
H19 1.35 -2.84 1.93
H20 3.41 -1.21 0.97
C21 2.41 -1.31 1.38
O22 2.26 -2.70 1.66
H23 -1.84 -1.39 0.57

Bonds of each atom but hydrogen, with their lengths:
C1: H3 1.08, C5 1.51, C16 1.46, O17 1.43
C2: H4 1.07, C10 1.34, O12 1.35
C5: C1 1.51, C7 1.50, O12 1.41, H14 1.10
C6: C7 1.33, H13 1.09, C21 1.49
C7: C5 1.50, C6 1.33, H8 1.09
C10: C2 1.34, H18 1.08, H23 1.08
O12: C2 1.35, C5 1.41
C16: C1 1.46, H9 1.08, H15 1.07, O17 1.44
O17: C1 1.43, C16 1.44
C21: C6 1.49, H11 1.09, H20 1.09, O22 1.43
O22: H19 0.96, C21 1.43

Double bonds: C2=C10, C6=C7

SMILES: C=CO[C@@H](/C=C/CO)[C@H]1CO1

Atoms in the order of the SMILES: C10, C2, O12, C5, C7, C6, C21, O22, C1, C16, O17


atom x y z
S1 -2.08 -1.04 -1.12
H2 -2.89 -0.47 1.66
C3 2.01 0.71 0.33
O4 -3.57 -3.22 2.84
H5 1.10 2.56 -2.92
H6 1.63 -1.99 -0.05
H7 0.40 -1.80 -1.32
C8 1.26 0.04 -0.64
H9 -3.08 -2.87 3.58
O10 -3.92 -3.06 0.57
B11 -3.28 -2.60 1.66
H12 3.27 4.32 -0.65
C13 -1.44 -1.28 0.37
H14 -1.60 -1.36 2.48
C15 1.36 2.04 -2.01
H16 3.00 2.51 0.92
C17 -2.27 -1.36 1.62
H18 2.28 0.19 1.25
C19 0.82 -1.37 -0.42
C20 0.95 0.73 -1.81
C21 2.10 2.70 -1.02
H22 0.36 0.24 -2.57
H23 -3.67 -2.56 -0.22
N24 2.47 4.03 -1.19
O25 -0.16 -1.44 0.65
C26 2.43 2.01 0.15
H27 2.53 4.34 -2.14

Bonds of each atom but hydrogen, with their lengths:
S1: C13 1.64
C3: C8 1.40, H18 1.09, C26 1.38
O4: H9 0.95, B11 1.36
C8: C3 1.40, C19 1.49, C20 1.39
O10: B11 1.35, H23 0.97
B11: O4 1.36, O10 1.35, C17 1.60
C13: S1 1.64, C17 1.50, O25 1.32
C15: H5 1.08, C20 1.39, C21 1.40
C17: H2 1.09, B11 1.60, C13 1.50, H14 1.09
C19: H6 1.09, H7 1.08, C8 1.49, O25 1.45
C20: C8 1.39, C15 1.39, H22 1.08
C21: C15 1.40, N24 1.39, C26 1.40
N24: H12 1.01, C21 1.39, H27 1.00
O25: C13 1.32, C19 1.45
C26: C3 1.38, H16 1.08, C21 1.40

Double bond: S1=C13
Aromatic bonds: C3:C8, C3:C26, C8:C20, C15:C20, C15:C21, C21:C26

SMILES: Nc1ccc(COC(=S)CB(O)O)cc1

Atoms in the order of the SMILES: N24, C21, C26, C3, C8, C19, O25, C13, S1, C17, B11, O10, O4, C20, C15


atom x y z
C1 3.07 1.90 0.13
H2 -2.62 -1.86 1.86
N3 5.03 3.51 -0.43
S4 -2.63 -0.20 -1.42
C5 1.90 1.96 -0.63
C6 -2.20 -1.49 -0.21
H7 1.81 2.67 -1.44
C8 -0.20 -0.73 1.04
H9 -3.58 -0.53 1.20
H10 2.23 -0.58 2.26
H11 -2.59 -1.89 -3.13
H12 0.14 -1.48 1.76
C13 -2.60 -1.01 1.18
H14 -0.06 1.14 -0.91
C15 -2.05 -0.97 -2.94
H16 -2.65 -2.44 -0.52
C17 -0.69 -1.55 -0.16
H18 -0.98 -1.17 -2.89
H19 -2.26 -0.25 -3.73
C20 3.19 0.99 1.17
H21 -1.41 0.12 2.65
H22 -1.60 0.91 1.09
O23 0.02 -2.16 -0.93
C24 4.16 2.79 -0.18
C25 2.13 0.13 1.46
C26 -1.46 -0.05 1.58
C27 0.85 1.10 -0.33
C28 0.95 0.18 0.72
H29 4.10 0.95 1.75

Bonds of each atom but hydrogen, with their lengths:
C1: C5 1.40, C20 1.39, C24 1.44
N3: C24 1.16
S4: C6 1.82, C15 1.80
C5: C1 1.40, H7 1.08, C27 1.39
C6: S4 1.82, C13 1.52, H16 1.10, C17 1.51
C8: H12 1.09, C17 1.53, C26 1.53, C28 1.50
C13: H2 1.09, C6 1.52, H9 1.09, C26 1.54
C15: S4 1.80, H11 1.08, H18 1.09, H19 1.09
C17: C6 1.51, C8 1.53, O23 1.21
C20: C1 1.39, C25 1.40, H29 1.08
O23: C17 1.21
C24: C1 1.44, N3 1.16
C25: H10 1.07, C20 1.40, C28 1.39
C26: C8 1.53, C13 1.54, H21 1.08, H22 1.09
C27: C5 1.39, H14 1.08, C28 1.40
C28: C8 1.50, C25 1.39, C27 1.40

Double bond: C17=O23
Triple bond: N3#C24
Aromatic bonds: C1:C5, C1:C20, C5:C27, C20:C25, C25:C28, C27:C28

SMILES: CS[C@@H]1CC[C@H](c2ccc(C#N)cc2)C1=O

Atoms in the order of the SMILES: C15, S4, C6, C13, C26, C8, C28, C25, C20, C1, C24, N3, C5, C27, C17, O23